Calculated geometry of Nc1ccc([C@H]2C(=O)N[C@H]2C2CCC2)cc1, C13H16N2O (isolated molecules, Å, at the energy minimum)

32
C13H16N2O
H -0.019 -3.047 -2.352
C 0.648 -1.886 -0.677
C 1.387 -0.456 1.240
H 1.622 0.804 -3.250
H -1.829 2.806 1.971
H 0.379 -2.652 0.040
H -2.137 -0.885 1.478
H 1.254 2.098 2.984
H 0.450 -2.310 -4.602
H -3.964 0.822 1.530
C 0.765 -1.145 -2.972
C -3.010 1.084 1.078
C -2.014 -0.057 0.777
C 0.423 -2.114 -2.027
O 3.435 1.036 1.492
C -0.874 0.881 1.234
N 0.488 -1.343 -4.327
H 1.075 -0.813 -4.949
H -2.038 1.385 3.015
C 2.296 0.705 1.694
H -0.479 1.437 0.382
H -1.963 -0.452 -0.235
H 2.033 1.186 -0.859
N 1.290 1.253 2.437
H 1.671 -1.378 1.748
C -1.934 1.724 1.983
H -0.135 -0.285 2.873
C 1.211 -0.693 -0.225
C 1.341 0.046 -2.529
C 0.257 0.294 2.032
H -3.190 1.691 0.192
C 1.562 0.265 -1.176

Rotational constants (GHz): 0.704, 0.406, 0.297